Bonds broken and formed (computed, isolated molecules, 298.15 K, bond dissociation enthalpies in kcal/mol, from a machine-learned potential, ±0.6 kcal/mol)

O=[N+]([O-])c1ccc(C(CCCl)=NO)cc1 + [H][H] (hydrogen) -> CCl (chloromethane) + CC(=NO)c1ccc([N+](=O)[O-])cc1: ΔH -9.3 kcal/mol
  broken: C-C in O=[N+]([O-])c1ccc(C(CCCl)=NO)cc1 75.4, H-H in [H][H] (hydrogen) 104.1
  formed: C-H in CCl (chloromethane) 99.1, C-H in CC(=NO)c1ccc([N+](=O)[O-])cc1 89.7

CSCS(=O)(=O)NCNC(C)=O + C (methane) -> CSC (dimethyl sulfide) + CC(=O)NCNS(C)(=O)=O: ΔH 2.6 kcal/mol
  broken: S-C in CSCS(=O)(=O)NCNC(C)=O 75.0, C-H in C (methane) 104.7
  formed: S-C in CSC (dimethyl sulfide) 72.8, C-H in CC(=O)NCNS(C)(=O)=O 104.3